Bonds broken and formed, computed (gas phase, 298.15 K, bond dissociation enthalpies in kcal/mol, from a machine-learned potential, ±0.5 kcal/mol)

CCc1cc(C)no1 + ClCl -> CCc1onc(C)c1Cl + Cl
Broken: C-H in CCc1cc(C)no1 120.7, Cl-Cl in ClCl 57.8
Formed: C-Cl in CCc1onc(C)c1Cl 102.8, H-Cl in Cl 103.0
ΔH = 178.5 - 205.8 = -27.3 kcal/mol